**Bond dissociation enthalpies of CC(C)CC(=O)OCF, computed (isolated molecules, 298.15 K, machine-learned potential, ±0.5 kcal/mol)**

{"bond": "C-F", "radicals_formed": "[CH2]OC(=O)CC(C)C + fluorine atom, [F]", "bond_dissociation_enthalpy_kcal_per_mol": 115.0}
{"bond": "C-H", "radicals_formed": "[CH2]C(C)CC(=O)OCF + hydrogen atom, [H]", "bond_dissociation_enthalpy_kcal_per_mol": 102.4}
{"bond": "C-H", "radicals_formed": "CC(C)CC(=O)O[CH]F + hydrogen atom, [H]", "bond_dissociation_enthalpy_kcal_per_mol": 101.6}
{"bond": "C-H", "radicals_formed": "C[C](C)CC(=O)OCF + hydrogen atom, [H]", "bond_dissociation_enthalpy_kcal_per_mol": 97.1}
{"bond": "C-O", "radicals_formed": "CC(C)C[C]=O + [O]CF", "bond_dissociation_enthalpy_kcal_per_mol": 94.8}
{"bond": "C-C", "radicals_formed": "[CH2]C(C)C + O=[C]OCF", "bond_dissociation_enthalpy_kcal_per_mol": 94.5}
{"bond": "C-H", "radicals_formed": "CC(C)[CH]C(=O)OCF + hydrogen atom, [H]", "bond_dissociation_enthalpy_kcal_per_mol": 94.3}
{"bond": "C-O", "radicals_formed": "CC(C)CC([O])=O + [CH2]F", "bond_dissociation_enthalpy_kcal_per_mol": 93.8}
{"bond": "C-C", "radicals_formed": "methyl radical, [CH3] + C[CH]CC(=O)OCF", "bond_dissociation_enthalpy_kcal_per_mol": 88.9}
{"bond": "C-C", "radicals_formed": "isopropyl radical, C[CH]C + [CH2]C(=O)OCF", "bond_dissociation_enthalpy_kcal_per_mol": 84.8}